Computed bond lengths and angles of C#C[C@H]1CN[C@@]2(N)CN[C@@H](N)C[C@]2(C(F)F)C1 (isolated molecules, atoms numbered as in the SMILES, hydrogens last)

bond: length (Å)
C1#C2: 1.207
C2-C3: 1.466
C3-C4: 1.550
C4-N5: 1.463
N5-C6: 1.456
C6-N7: 1.467
C6-C8: 1.531
C8-N9: 1.462
N9-C10: 1.467
C10-N11: 1.454
C10-C12: 1.537
C12-C13: 1.539
C13-C14: 1.530
C14-F15: 1.373
C14-F16: 1.359
C13-C17: 1.543
C17-C3: 1.549
C13-C6: 1.558

angle: value (degrees)
C1-C2-C3: 178.5
C2-C3-C4: 111.2
C2-C3-C17: 113.5
C4-C3-C17: 112.5
C3-C4-N5: 116.1
C4-N5-C6: 112.3
N5-C6-N7: 105.9
N5-C6-C8: 111.5
N5-C6-C13: 111.8
N7-C6-C8: 109.0
N7-C6-C13: 108.2
C8-C6-C13: 110.2
C6-C8-N9: 107.1
C8-N9-C10: 116.4